Computed conformers (gas phase, atoms numbered as in the SMILES, hydrogens last, ±0.4 kJ/mol)

**C(#C[C@H]1NC[C@H]2CCN[C@@H]2S1)[C@H]1CCCCN1**

conformer	shape	energy above the lowest (kJ/mol)
1	C2 on C3 axial; C7 on C6 equatorial; N9 on C10 equatorial; C1 on C12 axial	0.0
2	differs in other angles	22.5
3	differs in other angles	28.6
4	differs in other angles	29.4

**C(#C[C@H]1NC[C@@H]2CCN[C@@H]2S1)[C@H]1CCCCN1**

conformer	shape	energy above the lowest (kJ/mol)
1	differs in other angles	0.0
2	differs in other angles	2.1
3	differs in other angles	12.3
4	differs in other angles	16.6
5	differs in other angles	29.6

**C(#CC1NCCCN1)c1cccc2ncncc12**

conformer	shape	energy above the lowest (kJ/mol)
1	C2 on C3 equatorial	0.0
2	differs in other angles	23.1
3	differs in other angles	24.5
4	differs in other angles	26.8
5	differs in other angles	28.7

**C(#C[C@H]1SC[C@H]2OCCCC[C@@H]2S1)c1ccccn1**

conformer	shape	energy above the lowest (kJ/mol)
1	C2 on C3 axial; O7 on C6 equatorial; C11 on C12 equatorial	0.0
2	differs in other angles	17.6
3	differs in other angles	22.1
4	differs in other angles	23.1
5	differs in other angles	24.8

**C(#C[C@H]1SC[C@@H]2OCCCC[C@@H]2S1)c1ccccn1**

conformer	shape	energy above the lowest (kJ/mol)
1	C2 on C3 axial; O7 on C6 axial; C11 on C12 equatorial	0.0
2	C2 on C3 axial; O7 on C6 axial; C11 on C12 equatorial	0.1
3	C2 on C3 axial; O7 on C6 axial; C11 on C12 equatorial	4.6
4	C2 on C3 equatorial; O7 on C6 equatorial; C11 on C12 axial	5.7
5	differs in other angles	12.1

**C(#C[C@H]1SCC[C@H]2CCC[C@H]21)c1ccccc1**

conformer	shape	energy above the lowest (kJ/mol)
1	C2 on C3 equatorial; C8 on C7 equatorial; C10 on C11 axial	0.0
2	differs in other angles	7.3
3	differs in other angles	10.4
4	differs in other angles	13.0
5	differs in other angles	17.1